Computed bond dissociation enthalpy by substituent (isolated molecules, 298.15 K, from a machine-learned potential, ±0.5 kcal/mol):

{"substituent": "dimethylamino", "molecule": "CC(C)N1CCN(N(C)C)CC1", "product": "CC(C)N1[CH]CN(N(C)C)CC1 + [H]", "bond_dissociation_enthalpy_kcal_per_mol": 86.2}
{"substituent": "carbamoyl", "molecule": "CC(C)N1CCN(C(N)=O)CC1", "product": "CC(C)N1[CH]CN(C(N)=O)CC1 + [H]", "bond_dissociation_enthalpy_kcal_per_mol": 91.5}
{"substituent": "methoxycarbonyl", "molecule": "COC(=O)N1CCN(C(C)C)CC1", "product": "COC(=O)N1C[CH]N(C(C)C)CC1 + [H]", "bond_dissociation_enthalpy_kcal_per_mol": 92.1}
{"substituent": "cyclopropyl", "molecule": "CC(C)N1CCN(C2CC2)CC1", "product": "CC(C)N1[CH]CN(C2CC2)CC1 + [H]", "bond_dissociation_enthalpy_kcal_per_mol": 92.1}
{"substituent": "methylthio", "molecule": "CSN1CCN(C(C)C)CC1", "product": "CSN1C[CH]N(C(C)C)CC1 + [H]", "bond_dissociation_enthalpy_kcal_per_mol": 92.4}